**Heats of reaction (calculated, isolated molecules, 298.15 K, ±2 to 5 kJ/mol)**

reaction,type,ΔH (kJ/mol)
O=CCNc1ncccc1NNC(=O)Oc1nn[nH]n1 + NO -> O=C(NNc1cccnc1NCC=NO)Oc1nn[nH]n1 + O,oxime formation,-61
O=CCNc1ncccc1NNC(=O)Oc1nn[nH]n1 + ClCl -> O=CC(Cl)Nc1ncccc1NNC(=O)Oc1nn[nH]n1 + Cl,chlorination of a saturated carbon,-120
O=CCNc1ncccc1NNC(=O)Oc1nn[nH]n1 + O -> O=C(NNc1cccnc1NCC(O)O)Oc1nn[nH]n1,hydration of the carbonyl group,-28
O=CCNc1ncccc1NNC(=O)Oc1nn[nH]n1 + O[N+](=O)[O-] -> O=CCNc1nc([N+](=O)[O-])ccc1NNC(=O)Oc1nn[nH]n1 + O,nitration of the aromatic ring with nitric acid,-123
CC(=O)NCN(C)C(=O)CCc1ccccc1 + ClCl -> CC(=O)NCN(C)C(=O)CCc1ccc(Cl)cc1 + Cl,chlorination of the aromatic ring,-126
CC(=O)NCN(C)C(=O)CCc1ccccc1 + C -> CCC(=O)N(C)CNC(C)=O + Cc1ccccc1,exchange of groups with methane,17
CC(=O)NCN(C)C(=O)CCc1ccccc1 + ClCl -> CC(=O)NCN(C)C(=O)CCc1cccc(Cl)c1 + Cl,chlorination of the aromatic ring,-128
CC(=O)NCN(C)C(=O)CCc1ccccc1 + ClCl -> CN(CNC(=O)CCl)C(=O)CCc1ccccc1 + Cl,chlorination of a saturated carbon,-105
C[Si](CF)(C[N+](=O)[O-])c1n[nH]c(C(F)(F)F)n1 + 3 [H][H] -> C[Si](CN)(CF)c1n[nH]c(C(F)(F)F)n1 + 2 O,reduction of the nitro group with hydrogen,-424
C[Si](CF)(C[N+](=O)[O-])c1n[nH]c(C(F)(F)F)n1 + ClCl -> O=[N+]([O-])C[Si](CF)(CCl)c1n[nH]c(C(F)(F)F)n1 + Cl,chlorination of a saturated carbon,-96
C[Si](CF)(C[N+](=O)[O-])c1n[nH]c(C(F)(F)F)n1 + C -> Cc1nc([Si](C)(CF)C[N+](=O)[O-])n[nH]1 + FC(F)F,exchange of groups with methane,-12
C[Si](CF)(C[N+](=O)[O-])c1n[nH]c(C(F)(F)F)n1 + ClCl -> C[Si](CF)(c1n[nH]c(C(F)(F)F)n1)C(Cl)[N+](=O)[O-] + Cl,chlorination of a saturated carbon,-94
COC(=O)c1cccc(C(=O)OCC(F)(F)F)c1 + O -> COC(=O)c1cccc(C(=O)O)c1 + OCC(F)(F)F,hydrolysis of the C(=O)-O bond,8
COC(=O)c1cccc(C(=O)OCC(F)(F)F)c1 + ClCl -> O=C(OCCl)c1cccc(C(=O)OCC(F)(F)F)c1 + Cl,chlorination of a saturated carbon,-110
COC(=O)c1cccc(C(=O)OCC(F)(F)F)c1 + ClCl -> COC(=O)c1cccc(C(=O)OC(Cl)C(F)(F)F)c1 + Cl,chlorination of a saturated carbon,-107
COC(=O)c1cccc(C(=O)OCC(F)(F)F)c1 + C -> CCOC(=O)c1cccc(C(=O)OC)c1 + FC(F)F,exchange of groups with methane,17
OC(Cl)c1ccc(F)cc1 + ClCl -> OC(Cl)c1ccc(F)cc1Cl + Cl,chlorination of the aromatic ring,-118
OC(Cl)c1ccc(F)cc1 + O[N+](=O)[O-] -> O=[N+]([O-])c1cc(F)ccc1C(O)Cl + O,nitration of the aromatic ring with nitric acid,-108
OC(Cl)c1ccc(F)cc1 + ClCl -> OC(Cl)(Cl)c1ccc(F)cc1 + Cl,chlorination of a saturated carbon,-118
OC(Cl)c1ccc(F)cc1 -> O=C(Cl)c1ccc(F)cc1 + [H][H],loss of hydrogen from the alcohol,35
C=Cc1nccc(C(C)(C)C)n1 + O[N+](=O)[O-] -> C=Cc1ncc([N+](=O)[O-])c(C(C)(C)C)n1 + O,nitration of the aromatic ring with nitric acid,-88
C=Cc1nccc(C(C)(C)C)n1 + O[N+](=O)[O-] -> C=Cc1nc([N+](=O)[O-])cc(C(C)(C)C)n1 + O,nitration of the aromatic ring with nitric acid,-116
C=Cc1nccc(C(C)(C)C)n1 + Cl -> CC(Cl)c1nccc(C(C)(C)C)n1,addition of hydrogen chloride to the C=C bond,-53
C=Cc1nccc(C(C)(C)C)n1 + ClCl -> C=Cc1nccc(C(C)(C)CCl)n1 + Cl,chlorination of a saturated carbon,-121
O=[N+]([O-])C1COC(S)C1 + ClCl -> O=[N+]([O-])C1COC(S)(Cl)C1 + Cl,chlorination of a saturated carbon,-121
O=[N+]([O-])C1COC(S)C1 + 3 [H][H] -> NC1COC(S)C1 + 2 O,reduction of the nitro group with hydrogen,-437
O=[N+]([O-])C1COC(S)C1 + ClCl -> O=[N+]([O-])C1(Cl)COC(S)C1 + Cl,chlorination of a saturated carbon,-103
O=C(CO)C(O)CO -> C=C(O)C(=O)CO + O,loss of water,13
O=C(CO)C(O)CO + C#N -> N#CC(O)(CO)C(O)CO,addition of hydrogen cyanide to the carbonyl group,-41
O=C(CO)C(O)CO -> O=C(CO)C(=O)CO + [H][H],loss of hydrogen from the alcohol,90
O=C(CO)C(O)CO + ClCl -> O=C(CO)C(O)C(O)Cl + Cl,chlorination of a saturated carbon,-128